Electron affinities of radicals, calculated (gas phase, 298.15 K, ±2 kJ/mol)

radical	anion	electron affinity (kJ/mol)
CC(=O)[CH]C=C(O)Cc1ccc(N)cc1	CC(=O)[CH-]C=C(O)Cc1ccc(N)cc1	173.2
CC(=O)CC=C(O)Cc1ccc([NH])cc1	CC(=O)CC=C(O)Cc1ccc([NH-])cc1	188.5
[CH2]C(=O)NC1CC(=O)N(C(C)=O)C1	[CH2-]C(=O)NC1CC(=O)N(C(C)=O)C1	195.2
[CH2]C(=O)N1CC(NC(C)=O)CC1=O	[CH2-]C(=O)N1CC(NC(C)=O)CC1=O	209.2
CC(=O)CC=C([O])Cc1ccc(N)cc1	CC(=O)CC=C([O-])Cc1ccc(N)cc1	224.0
CC(=O)NC1[CH]C(=O)N(C(C)=O)C1	CC(=O)NC1[CH-]C(=O)N(C(C)=O)C1	254.0
[NH]C(=O)c1cccc(O)n1	[NH-]C(=O)c1cccc(O)n1	296.0
NC(=O)c1cccc([O])n1	NC(=O)c1cccc([O-])n1	298.1
C=CC=CC=CB([O])O	C=CC=CC=CB([O-])O	316.3
CC(=O)[N]C1CC(=O)N(C(C)=O)C1	CC(=O)[N-]C1CC(=O)N(C(C)=O)C1	317.9